Bond dissociation enthalpy by substituent (computed, gas phase, 298.15 K, machine-learned potential, ±0.5 kcal/mol)

substituent: molecule | product | bond dissociation enthalpy (kcal/mol)
methoxy: C=CCCCC(Br)OC | [CH2]CC=C + [CH2]C(Br)OC | 88.0
trifluoromethoxy: C=CCCCC(Br)OC(F)(F)F | [CH2]CC=C + [CH2]C(Br)OC(F)(F)F | 90.0
bromo: C=CCCCC(Br)Br | [CH2]CC=C + [CH2]C(Br)Br | 89.5
aminomethyl: C=CCCCC(Br)CN | [CH2]CC=C + [CH2]C(Br)CN | 87.5
methylsulfonyl: C=CCCCC(Br)S(C)(=O)=O | [CH2]CC=C + [CH2]C(Br)S(C)(=O)=O | 89.2
H: C=CCCCCBr | [CH2]CC=C + [CH2]CBr | 87.7

ethyl: CCCNC(=O)CCC | CCC[NH] + CCC[C]=O | 96.6
ethynyl: C#CCC(=O)NCCC | C#CC[C]=O + CCC[NH] | 99.9
2-hydroxyethyl: CCCNC(=O)CCCO | CCC[NH] + O=[C]CCCO | 98.4
carbamoyl: CCCNC(=O)CC(N)=O | CCC[NH] + NC(=O)C[C]=O | 99.9
dimethylamino: CCCNC(=O)CN(C)C | CCC[NH] + CN(C)C[C]=O | 98.0
nitro: CCCNC(=O)C[N+](=O)[O-] | CCC[NH] + O=[C]C[N+](=O)[O-] | 100.6
phosphono: CCCNC(=O)CP(=O)(O)O | CCC[NH] + O=[C]CP(=O)(O)O | 102.9
methyl: CCCNC(=O)CC | CCC[NH] + CC[C]=O | 96.0
H: CCCNC(C)=O | CCC[NH] + C[C]=O | 96.1
nitrooxy: CCCNC(=O)CO[N+](=O)[O-] | CCC[NH] + O=[C]CO[N+](=O)[O-] | 99.7
amino: CCCNC(=O)CN | CCC[NH] + NC[C]=O | 97.6
cyano: CCCNC(=O)CC#N | CCC[NH] + N#CC[C]=O | 101.3
fluoro: CCCNC(=O)CF | CCC[NH] + O=[C]CF | 100.4
acetamido: CCCNC(=O)CNC(C)=O | CCC[NH] + CC(=O)NC[C]=O | 100.3
hydroxymethyl: CCCNC(=O)CCO | CCC[NH] + O=[C]CCO | 98.4
methylthio: CCCNC(=O)CSC | CCC[NH] + CSC[C]=O | 98.7
methylsulfinyl: CCCNC(=O)CS(C)=O | CCC[NH] + CS(=O)C[C]=O | 102.3
cyclopropyl: CCCNC(=O)CC1CC1 | CCC[NH] + O=[C]CC1CC1 | 97.1
methylsulfonyl: CCCNC(=O)CS(C)(=O)=O | CCC[NH] + CS(=O)(=O)C[C]=O | 102.5
methoxy: CCCNC(=O)COC | CCC[NH] + COC[C]=O | 99.1
vinyl: C=CCC(=O)NCCC | C=CC[C]=O + CCC[NH] | 97.3
isopropyl: CCCNC(=O)CC(C)C | CCC[NH] + CC(C)C[C]=O | 96.8
benzyl: CCCNC(=O)CCc1ccccc1 | CCC[NH] + O=[C]CCc1ccccc1 | 98.0
phenyl: CCCNC(=O)Cc1ccccc1 | CCC[NH] + O=[C]Cc1ccccc1 | 98.3
acetoxy: CCCNC(=O)COC(C)=O | CCC[NH] + CC(=O)OC[C]=O | 98.2
chloro: CCCNC(=O)CCl | CCC[NH] + O=[C]CCl | 99.0
aminomethyl: CCCNC(=O)CCN | CCC[NH] + NCC[C]=O | 97.9
carboxy: CCCNC(=O)CC(=O)O | CCC[NH] + O=[C]CC(=O)O | 100.4
methoxycarbonyl: CCCNC(=O)CC(=O)OC | CCC[NH] + COC(=O)C[C]=O | 100.1
acetyl: CCCNC(=O)CC(C)=O | CCC[NH] + CC(=O)C[C]=O | 99.3
mercapto: CCCNC(=O)CS | CCC[NH] + O=[C]CS | 98.1
peroxycarboxy: CCCNC(=O)CC(=O)OO | CCC[NH] + O=[C]CC(=O)OO | 100.6
chloromethyl: CCCNC(=O)CCCl | CCC[NH] + O=[C]CCCl | 98.2
trifluoromethyl: CCCNC(=O)CC(F)(F)F | CCC[NH] + O=[C]CC(F)(F)F | 98.7
formyl: CCCNC(=O)CC=O | CCC[NH] + O=[C]CC=O | 99.4
bromo: CCCNC(=O)CBr | CCC[NH] + O=[C]CBr | 98.0
hydroxy: CCCNC(=O)CO | CCC[NH] + O=[C]CO | 99.1
tert-butyl: CCCNC(=O)CC(C)(C)C | CCC[NH] + CC(C)(C)C[C]=O | 96.3

methoxycarbonyl: COC(=O)c1ccc(CC(C)=O)cc1 | COC(=O)c1c[c]c(CC(C)=O)cc1 + [H] | 113.6
amino: CC(=O)Cc1ccc(N)cc1 | CC(=O)Cc1[c]cc(N)cc1 + [H] | 112.4
dimethylphosphino: CC(=O)Cc1ccc(P(C)C)cc1 | CC(=O)Cc1[c]cc(P(C)C)cc1 + [H] | 112.5
aminomethyl: CC(=O)Cc1ccc(CN)cc1 | CC(=O)Cc1[c]cc(CN)cc1 + [H] | 112.3
methoxy: COc1ccc(CC(C)=O)cc1 | COc1c[c]c(CC(C)=O)cc1 + [H] | 112.6
nitro: CC(=O)Cc1ccc([N+](=O)[O-])cc1 | CC(=O)Cc1[c]cc([N+](=O)[O-])cc1 + [H] | 113.4